# Conformers (computed, gas phase, atoms numbered as in the SMILES, hydrogens last, machine-learned potential, ±0.004 eV)

## C=C[C@H](C[C@H](C=C)C(=O)OC)C(C)=O

conformer	shape	energy above the lowest (eV)
1	C1-C2-C3-C4 -122°; C2-C3-C4-C5 -178°; C3-C4-C5-C6 -54°; C4-C5-C6-C7 119°; C4-C5-C8-O9 53°	0.000
2	C1-C2-C3-C4 -124°; C2-C3-C4-C5 -178°; C3-C4-C5-C6 -56°; C4-C5-C6-C7 116°; C4-C5-C8-O9 73°	0.002
3	C1-C2-C3-C4 -123°; C2-C3-C4-C5 60°; C3-C4-C5-C6 -175°; C4-C5-C6-C7 -4°; C4-C5-C8-O9 16°	0.009
4	C1-C2-C3-C4 -114°; C2-C3-C4-C5 61°; C3-C4-C5-C6 -180°; C4-C5-C6-C7 120°; C4-C5-C8-O9 38°	0.012
5	C1-C2-C3-C4 -125°; C2-C3-C4-C5 173°; C3-C4-C5-C6 -170°; C4-C5-C6-C7 121°; C4-C5-C8-O9 40°	0.021

## C=C[C@@H](C[C@H](C=C)C(=O)OC)C(N)=O

conformer	shape	energy above the lowest (eV)
1	C1-C2-C3-C4 -1°; C2-C3-C4-C5 -176°; C3-C4-C5-C6 -177°; C4-C5-C6-C7 118°; C4-C5-C8-O9 -95°; hydrogen bond N13-H···O9 2.13 Å	0.000
2	C1-C2-C3-C4 116°; C2-C3-C4-C5 -178°; C3-C4-C5-C6 179°; C4-C5-C6-C7 119°; C4-C5-C8-O9 34°	0.002
3	C1-C2-C3-C4 126°; C2-C3-C4-C5 -71°; C3-C4-C5-C6 -173°; C4-C5-C6-C7 119°; C4-C5-C8-O9 51°	0.013
4	C1-C2-C3-C4 117°; C2-C3-C4-C5 -175°; C3-C4-C5-C6 -175°; C4-C5-C6-C7 -4°; C4-C5-C8-O9 15°	0.016
5	C1-C2-C3-C4 -111°; C2-C3-C4-C5 -175°; C3-C4-C5-C6 180°; C4-C5-C6-C7 119°; C4-C5-C8-O9 34°	0.026